Vibrations (calculated, gas phase, harmonic)

NC(=O)N1CC[C@H]([N+](=O)[O-])CC1=O, C6H9N3O4

Vibrational wavenumbers, cm⁻¹: 44, 56, 62, 79, 165, 243, 293, 302, 343, 360, 380, 419, 449, 484, 546, 587, 611, 637, 692, 706, 714, 782, 800, 874, 894, 924, 962, 1013, 1063, 1080, 1127, 1145, 1204, 1210, 1254, 1277, 1341, 1347, 1366, 1372, 1379, 1392, 1410, 1447, 1463, 1489, 1531, 1589, 1612, 1730, 1789, 3057, 3063, 3066, 3125, 3128, 3140, 3153, 3531, 3723
Zero-point energy: 107.3 kcal/mol
Entropy at 298.15 K (vibrations below 60 cm^-1 counted as 60): 448.1 J/(mol K)
Rotational constants (GHz): 1.495, 0.586, 0.512

CC(=O)/N=C/B(O)O, C3H6BNO3

Vibrational wavenumbers, cm⁻¹: 39, 108, 112, 124, 150, 247, 337, 431, 503, 544, 600, 627, 668, 673, 828, 870, 975, 1016, 1028, 1061, 1076, 1236, 1319, 1399, 1407, 1475, 1483, 1485, 1664, 1777, 3056, 3060, 3129, 3176, 3791, 3856
Zero-point energy: 64.8 kcal/mol
Entropy at 298.15 K (vibrations below 60 cm^-1 counted as 60): 389.5 J/(mol K)
Rotational constants (GHz): 5.021, 0.952, 0.857